## Tautomeric equilibria (computed, isolated molecules, 298.15 K, machine-learned potential, ±0.02 eV)

tautomer A,tautomer B,ΔH (A to B) (eV),ΔG (A to B) (eV)
C=C(O)N=c1ccnc([N+](=O)[O-])[nH]1,CC(=O)Nc1ccnc([N+](=O)[O-])n1,-1.397,-1.444
C=C(O)N=c1cc[nH]c([N+](=O)[O-])n1,CC(=O)Nc1ccnc([N+](=O)[O-])n1,-1.542,-1.589
CC(=O)N=c1ccnc([N+](=O)[O-])[nH]1,CC(=O)Nc1ccnc([N+](=O)[O-])n1,-0.466,-0.496
CC(O)=Nc1ccnc([N+](=O)[O-])n1,CC(=O)Nc1ccnc([N+](=O)[O-])n1,-0.302,-0.341